Bonds broken and formed, computed (gas phase, 298.15 K, bond dissociation enthalpies in kJ/mol, from a machine-learned potential, ±2 kJ/mol)

fluoromethylbenzene (FCc1ccccc1) + hydrogen peroxide (OO) → water (O) + Oc1ccc(CF)cc1: ΔH -280.8 kJ/mol
  broken: H-C in fluoromethylbenzene (FCc1ccccc1) 471.5, O-O in hydrogen peroxide (OO) 209.5
  formed: H-O in water (O) 496.4, C-O in Oc1ccc(CF)cc1 465.4

benzaldehyde (O=Cc1ccccc1) + bromine (BrBr) → hydrogen bromide (Br) + O=Cc1cccc(Br)c1: ΔH -41.2 kJ/mol
  broken: H-C in benzaldehyde (O=Cc1ccccc1) 472.3, Br-Br in bromine (BrBr) 192.5
  formed: H-Br in hydrogen bromide (Br) 364.7, C-Br in O=Cc1cccc(Br)c1 341.3

benzyl alcohol (OCc1ccccc1) + hydrogen fluoride (F) → OC(F)c1ccccc1 + hydrogen ([H][H]): ΔH 44.7 kJ/mol
  broken: C-H in benzyl alcohol (OCc1ccccc1) 348.6, F-H in hydrogen fluoride (F) 570.3
  formed: C-F in OC(F)c1ccccc1 438.8, H-H in hydrogen ([H][H]) 435.4

C=Cc1cccc(N)c1 + chlorine (ClCl) → Nc1cccc(Cl)c1 + vinyl chloride (C=CCl): ΔH -76.1 kJ/mol
  broken: C-C in C=Cc1cccc(N)c1 483.8, Cl-Cl in chlorine (ClCl) 242.0
  formed: C-Cl in Nc1cccc(Cl)c1 405.9, C-Cl in vinyl chloride (C=CCl) 396.0